Computed isomers (isolated molecules, 298.15 K)

**C12H16N2 (±1 kJ/mol)**

isomer	ΔH relative to the lowest isomer listed (kJ/mol)
C/N=C(\Cc1ccc(N)cc1)C1CC1	0.0
C/N=C(/Cc1ccc(N)cc1)C1CC1	2.8

**C11H11F3O2S (±3 kJ/mol)**

isomer	ΔH relative to the lowest isomer listed (kJ/mol)
CSCC(=O)OCc1ccc(C(F)(F)F)cc1	0.0
CS(=O)(=O)c1cccc(/C=C/CC(F)(F)F)c1	74.8
C[S@](=O)C/C(O)=C/c1ccc(C(F)(F)F)cc1	96.4
COCC(=S)OCc1ccc(C(F)(F)F)cc1	125.4

**C12H10F2O (±3 kJ/mol)**

isomer	ΔH relative to the lowest isomer listed (kJ/mol)
FC(F)c1ccc(Cc2ccccc2)o1	0.0
FC(F)[C@H](c1ccccc1)c1ccco1	0.6

**C10H13NO5 (±3 kJ/mol)**

isomer	ΔH relative to the lowest isomer listed (kJ/mol)
O=[N+]([O-])c1ccc(C(O)(O)CCCO)cc1	0.0
COc1ccc(C[C@H](O)[C@@H](O)[N+](=O)[O-])cc1	54.1
COc1ccc([C@](O)(C[N+](=O)[O-])OC)cc1	77.8
O=[N+]([O-])c1ccc(COCOCCO)cc1	111.1
COC(COc1ccccc1)(OC)[N+](=O)[O-]	143.7